**Conformers, calculated (isolated molecules, atoms numbered as in the SMILES, hydrogens last, machine-learned potential, ±0.4 kJ/mol)**

C#C[C@H]1C[C@@](F)(B(O)O)[C@]2(C#C)S[C@H](Oc3nccs3)C[C@H]12

conformer,shape,relative energy (kJ/mol)
1,C4-C5-B7-O8 -121°; C5-B7-O8-H27 -3°; C5-B7-O9-H28 -179°; S13-C14-O15-C16 68°; C14-O15-C16-N17 3°,0.00
2,C4-C5-B7-O8 43°; C5-B7-O8-H27 -7°; C5-B7-O9-H28 0°; S13-C14-O15-C16 68°; C14-O15-C16-N17 4°,1.48
3,C4-C5-B7-O8 55°; C5-B7-O8-H27 -180°; C5-B7-O9-H28 -3°; S13-C14-O15-C16 161°; C14-O15-C16-N17 3°,6.04
4,C4-C5-B7-O8 -121°; C5-B7-O8-H27 -3°; C5-B7-O9-H28 -179°; S13-C14-O15-C16 162°; C14-O15-C16-N17 0°,6.10
5,C4-C5-B7-O8 -136°; C5-B7-O8-H27 0°; C5-B7-O9-H28 -7°; S13-C14-O15-C16 161°; C14-O15-C16-N17 3°,7.38

C#C[C@H]1C[C@](F)(NO)[C@H]1S

conformer,shape,relative energy (kJ/mol)
1,C4-C5-N7-O8 -171°; C5-N7-O8-H16 128°; C5-C9-S10-H18 -60°,0.00
2,C4-C5-N7-O8 -171°; C5-N7-O8-H16 -51°; C5-C9-S10-H18 155°,0.81
3,C4-C5-N7-O8 -170°; C5-N7-O8-H16 -47°; C5-C9-S10-H18 65°,3.59
4,C4-C5-N7-O8 -175°; C5-N7-O8-H16 122°; C5-C9-S10-H18 57°,5.18
5,C4-C5-N7-O8 49°; C5-N7-O8-H16 112°; C5-C9-S10-H18 57°,7.99

18
C#C[C@H]1C[C@](F)(NO)[C@H]1S conformer 1, 0.00 kJ/mol
C -0.1301 3.2334 1.4577
C -0.3418 2.1322 1.0158
C -0.5820 0.8079 0.4763
C -0.4937 0.6100 -1.0608
C 0.1557 -0.7441 -0.7824
F 1.2049 -1.0892 -1.6030
N -0.8374 -1.7678 -0.7513
O -0.2323 -2.9778 -0.2846
C 0.5187 -0.2905 0.6450
S 2.1550 0.4484 0.7941
H 0.0618 4.2017 1.8481
H -1.5247 0.4135 0.8494
H 0.2353 1.2869 -1.4970
H -1.4222 0.6166 -1.6250
H -1.1096 -1.9708 -1.7086
H -0.8162 -3.2448 0.4288
H 0.3475 -1.0263 1.4237
H 2.8112 -0.6392 0.3738

18
C#C[C@H]1C[C@](F)(NO)[C@H]1S conformer 2, 0.81 kJ/mol
C -1.8724 0.0179 -2.9189
C -1.2312 0.2793 -1.9316
C -0.4525 0.5815 -0.7484
C -1.0770 0.3154 0.6473
C 0.3097 -0.1232 1.1028
F 0.3566 -1.2448 1.9280
N 1.0270 0.9514 1.6854
O 2.3748 0.5778 1.9219
C 0.7390 -0.3568 -0.3572
S 0.5276 -2.0903 -0.8044
H -2.4437 -0.2072 -3.7850
H -0.0752 1.6014 -0.7943
H -1.5341 1.1540 1.1655
H -1.7451 -0.5404 0.6174
H 0.6169 1.1906 2.5836
H 2.3382 -0.2556 2.4097
H 1.7317 0.0031 -0.6052
H 0.4095 -1.8541 -2.1165

18
C#C[C@H]1C[C@](F)(NO)[C@H]1S conformer 3, 3.59 kJ/mol
C 0.6591 2.4934 -1.9112
C 0.1536 1.4317 -1.6452
C -0.4339 0.1499 -1.2995
C 0.6189 -0.9260 -0.8898
C 0.2499 -0.7066 0.5784
F 1.1617 0.1695 1.1837
N 0.0649 -1.8609 1.3695
O -0.4837 -1.5065 2.6308
C -1.0185 0.0532 0.1526
S -1.5670 1.5008 1.0400
H 1.0991 3.4277 -2.1577
H -1.1337 -0.1593 -2.0719
H 1.6488 -0.6945 -1.1413
H 0.3466 -1.9224 -1.2258
H 0.9609 -2.3076 1.5452
H 0.0382 -0.7592 2.9532
H -1.8506 -0.6479 0.1657
H -0.5144 2.2647 0.7231

18
C#C[C@H]1C[C@](F)(NO)[C@H]1S conformer 4, 5.18 kJ/mol
C -1.6197 -2.5625 1.2097
C -0.6410 -1.9482 0.8661
C 0.5210 -1.1921 0.4355
C 0.4778 -0.7839 -1.0681
C 0.0425 0.6274 -0.6553
F -1.3370 0.7359 -0.7292
N 0.6930 1.6900 -1.3362
O 0.2662 2.9302 -0.7654
C 0.4870 0.3348 0.7904
S -0.4261 0.9519 2.1923
H -2.4764 -3.1095 1.5159
H 1.4309 -1.6955 0.7534
H 1.4643 -0.7840 -1.5234
H -0.2387 -1.3186 -1.6834
H 0.3477 1.7190 -2.2912
H 1.0913 3.3265 -0.4770
H 1.5089 0.6906 0.9109
H -1.5915 0.3881 1.8551

C#C[C@H]1C[C@@](F)(NO)[C@H]1S

conformer,shape,relative energy (kJ/mol)
1,C4-C5-N7-O8 -71°; C5-N7-O8-H16 126°; C5-C9-S10-H18 66°,0.00
2,C4-C5-N7-O8 -72°; C5-N7-O8-H16 -53°; C5-C9-S10-H18 68°,2.38
3,C4-C5-N7-O8 -178°; C5-N7-O8-H16 -94°; C5-C9-S10-H18 74°,5.79
4,C4-C5-N7-O8 163°; C5-N7-O8-H16 111°; C5-C9-S10-H18 -70°,7.08
5,C4-C5-N7-O8 174°; C5-N7-O8-H16 -103°; C5-C9-S10-H18 58°,10.74

18
C#C[C@H]1C[C@@](F)(NO)[C@H]1S conformer 1, 0.00 kJ/mol
C -1.1590 0.7114 2.5176
C -1.2495 0.3429 1.3731
C -1.3647 -0.1040 -0.0036
C -0.6231 0.7997 -1.0335
C 0.5341 -0.1976 -1.0401
F 0.9997 -0.5356 -2.2986
N 1.5890 0.1500 -0.1607
O 2.2721 1.2911 -0.6826
C -0.3881 -1.2569 -0.4130
S 0.2200 -2.4540 0.7691
H -1.0873 1.0405 3.5243
H -2.4061 -0.3133 -0.2350
H -0.3843 1.8101 -0.7208
H -1.1271 0.8022 -1.9958
H 2.2716 -0.6018 -0.1628
H 2.2507 1.9021 0.0574
H -0.8370 -1.8263 -1.2250
H 0.4888 -1.5604 1.7300

18
C#C[C@H]1C[C@@](F)(NO)[C@H]1S conformer 2, 2.38 kJ/mol
C -0.6621 2.8824 0.2870
C -0.4709 1.8934 -0.3751
C -0.2504 0.6993 -1.1700
C 1.1057 -0.0176 -0.8909
C 0.3605 -1.0243 -0.0176
F 0.7010 -2.3604 -0.2669
N 0.4213 -0.7403 1.3616
O 1.7204 -1.0015 1.8656
C -0.9698 -0.5903 -0.6459
S -2.4765 -0.5147 0.3156
H -0.8185 3.7569 0.8682
H -0.4527 0.9112 -2.2168
H 1.8709 0.5618 -0.3866
H 1.4958 -0.4933 -1.7865
H -0.2392 -1.3245 1.8663
H 1.9281 -1.9083 1.6052
H -1.1714 -1.2497 -1.4882
H -2.0923 0.5199 1.0750

18
C#C[C@H]1C[C@@](F)(NO)[C@H]1S conformer 3, 5.79 kJ/mol
C -0.4841 2.4813 -1.5191
C -0.1256 1.3328 -1.4397
C 0.3082 -0.0484 -1.3378
C 1.4883 -0.2709 -0.3502
C 0.5122 -0.8595 0.6737
F 0.9070 -2.0841 1.1754
N 0.2034 0.0764 1.6970
O -0.6730 -0.5225 2.6524
C -0.5686 -0.9733 -0.4225
S -2.2865 -0.5567 -0.1170
H -0.7933 3.4941 -1.5973
H 0.4622 -0.4571 -2.3334
H 2.0243 0.6223 -0.0415
H 2.1781 -1.0343 -0.6978
H 1.0400 0.2775 2.2327
H -1.5430 -0.2595 2.3329
H -0.5583 -1.9873 -0.8171
H -2.0914 0.7692 -0.0908

18
C#C[C@H]1C[C@@](F)(NO)[C@H]1S conformer 4, 7.08 kJ/mol
C -2.7157 1.9255 -1.1605
C -1.9233 1.0203 -1.0852
C -0.9515 -0.0505 -0.9777
C 0.5438 0.2887 -1.2259
C 0.8956 -0.6545 -0.0771
F 1.1099 -1.9327 -0.5548
N 2.0155 -0.2982 0.7240
O 1.9417 -1.0517 1.9427
C -0.5643 -0.5854 0.4402
S -0.8371 0.6696 1.7054
H -3.4185 2.7187 -1.2224
H -1.2525 -0.8937 -1.5965
H 0.9659 0.0289 -2.1909
H 0.7594 1.3257 -0.9785
H 1.8870 0.6622 1.0255
H 2.6766 -1.6627 1.8558
H -0.9975 -1.5378 0.7277
H -0.1351 0.0276 2.6480

C#C[C@H]1C[C@](F)(OC)CS1

conformer,shape,relative energy (kJ/mol)
1,C4-C5-O7-C8 -172°,0.00
2,C4-C5-O7-C8 58°,1.73
3,C4-C5-O7-C8 -179°,4.65
4,C4-C5-O7-C8 58°,5.85
5,C4-C5-O7-C8 -49°,23.52

19
C#C[C@H]1C[C@](F)(OC)CS1 conformer 1, 0.00 kJ/mol
C 0.5149 -1.4830 -3.7367
C 0.3220 -0.8742 -2.7147
C 0.0711 -0.1485 -1.4804
C -0.5026 -1.0198 -0.3653
C -0.2290 -0.2626 0.9142
F -0.4904 -1.0581 2.0219
O -1.0773 0.8220 0.9321
C -0.8629 1.7669 1.9730
C 1.2578 0.0749 0.9091
S 1.6334 0.5668 -0.7956
H 0.6884 -2.0185 -4.6366
H -0.6042 0.6822 -1.6752
H 0.0157 -1.9762 -0.3290
H -1.5700 -1.1850 -0.4943
H -1.7611 2.3734 2.0168
H -0.0106 2.4086 1.7490
H -0.7182 1.2682 2.9302
H 1.8166 -0.8154 1.1857
H 1.5063 0.8782 1.5961

19
C#C[C@H]1C[C@](F)(OC)CS1 conformer 2, 1.73 kJ/mol
C -0.3452 -2.9580 -2.3858
C -0.3530 -2.1670 -1.4768
C -0.3546 -1.2088 -0.3839
C 0.1898 0.1619 -0.7678
C -0.2659 1.0896 0.3444
F -0.0248 2.4043 -0.0320
O 0.3378 0.8565 1.5634
C 1.7580 0.9410 1.5714
C -1.7589 0.8762 0.5308
S -2.0691 -0.8873 0.2097
H -0.3468 -3.6553 -3.1861
H 0.2154 -1.6116 0.4533
H -0.2642 0.4927 -1.7007
H 1.2706 0.1538 -0.8900
H 2.0984 1.8437 1.0669
H 2.2124 0.0640 1.1086
H 2.0485 0.9800 2.6158
H -2.3009 1.4867 -0.1858
H -2.0474 1.1376 1.5445

19
C#C[C@H]1C[C@](F)(OC)CS1 conformer 3, 4.65 kJ/mol
C 3.2575 -1.5629 0.6539
C 2.0989 -1.6737 0.3422
C 0.6969 -1.8453 -0.0204
C -0.2658 -0.9850 0.7978
C -0.3624 0.3650 0.1227
F 0.8411 1.0372 0.3084
O -1.3746 1.0883 0.7098
C -1.5924 2.3754 0.1444
C -0.5227 0.1365 -1.3789
S 0.3755 -1.3910 -1.7760
H 4.2785 -1.4490 0.9199
H 0.4369 -2.8972 0.0807
H 0.0625 -0.8672 1.8276
H -1.2583 -1.4326 0.7815
H -2.3392 2.8548 0.7677
H -1.9728 2.2981 -0.8753
H -0.6769 2.9639 0.1526
H -0.1047 0.9664 -1.9422
H -1.5779 0.0182 -1.6163

19
C#C[C@H]1C[C@](F)(OC)CS1 conformer 4, 5.85 kJ/mol
C 1.0206 0.4413 -3.3109
C 0.1504 0.2372 -2.5030
C -0.9215 -0.0386 -1.5533
C -0.4454 -0.7249 -0.2708
C -0.0376 0.3663 0.7070
F 1.1548 0.9123 0.2439
O 0.1314 -0.0362 2.0127
C 1.1004 -1.0607 2.2043
C -1.1003 1.4505 0.6802
S -1.7720 1.5000 -1.0047
H 1.7908 0.6370 -4.0141
H -1.6726 -0.6521 -2.0474
H 0.3775 -1.4057 -0.4762
H -1.2739 -1.2755 0.1750
H 1.2283 -1.1548 3.2772
H 2.0497 -0.7897 1.7462
H 0.7522 -2.0120 1.8001
H -0.6519 2.4049 0.9404
H -1.8808 1.2007 1.3933